Isomers, calculated (gas phase, 298.15 K)

C3H9NO2Si (±0.3 kcal/mol):

isomer: ΔH relative to the lowest isomer listed (kcal/mol)
- CC(=O)CO[SiH2]N: 0.0
- N[SiH2]CCC(=O)O: 6.3
- CC(=O)OC[SiH2]N: 16.5
- N[C@@H](O)C(=O)C[SiH3]: 45.9
- N[C@@](O)([SiH3])CC=O: 57.0

C9H11F3O3 (±0.7 kcal/mol):

- C=C[C@@H](OC/C=C/CC(=O)O)C(F)(F)F: 0.0
- C=C[C@@H](OC(=O)CC1CC1)OC(F)(F)F: 5.0
- C#CCCC(=O)O[C@@H](C)COC(F)(F)F: 8.2
- COC(Cc1ccco1)(OC)C(F)(F)F: 11.9

C12H20OS2 (±0.2 kcal/mol):

- C1CC(O[C@@H]2CS[C@H]3CCCS[C@@H]3C2)C1: 0.0
- C1CC(O[C@@H]2CS[C@H]3CCCS[C@H]3C2)C1: 2.8
- C1CC(O[C@@H]2CS[C@@H]3CCCS[C@H]3C2)C1: 5.8
- C1CC(O[C@@H]2CS[C@@H]3CCCS[C@@H]3C2)C1: 6.7